Reaction energies (calculated, gas phase, 298.15 K, ±2 kJ/mol):

reaction                                           type                                                reaction enthalpy (kJ/mol)  Gibbs energy of reaction (kJ/mol)
C=CC1CCC1=O + Br = O=C1CCC1CCBr                    addition of hydrogen bromide to the C=C bond        -76                         -30
C=CC1CCC1=O + C = C=C + CC1CCC1=O                  exchange of groups with methane                     18                          15
C=CC1CCC1=O + Cl = O=C1CCC1CCCl                    addition of hydrogen chloride to the C=C bond       -66                         -21
C=CC1CCC1=O + BrBr = O=C1CCC1C(Br)CBr              addition of bromine to the C=C bond                 -127                        -78
C=CCC1CCC1=O + Br = CC(Br)CC1CCC1=O                addition of hydrogen bromide to the C=C bond        -85                         -37
C=CCC1CCC1=O + Cl = O=C1CCC1CCCCl                  addition of hydrogen chloride to the C=C bond       -63                         -18
C=CCC1CCC1=O + C = C=CC + CC1CCC1=O                exchange of groups with methane                     11                          4
C=CCC1CCC1=O + CO = C=CCC1CCC1(O)OC                addition of methanol to the carbonyl group          -39                         18
CC#CC1CCC1=O + C = C#CC1CCC1=O + CC                exchange of groups with methane                     30                          31
CC#CC1CCC1=O + C#N = CC#CC1CCC1(O)C#N              addition of hydrogen cyanide to the carbonyl group  -53                         -4
CC#CC1CCC1=O + C = C#CC + CC1CCC1=O                exchange of groups with methane                     19                          18
CC#CC1CCC1=O + CN = CC#CC1CCC1=NC + O              imine formation with methylamine                    -4                          1
CC(=O)C1CCC1=O + CN = CN=C1CCC1C(C)=O + O          imine formation with methylamine                    -6                          0
CC(=O)C1CCC1=O + NO = CC(=NO)C1CCC1=O + O          oxime formation                                     -39                         -35
CC(=O)C1CCC1=O + ClCl = CC(=O)C1C(=O)CC1Cl + Cl    chlorination of a saturated carbon                  -121                        -118
CC(=O)C1CCC1=O + CN = CN=C(C)C1CCC1=O + O          imine formation with methylamine                    -1                          3
CC(=O)NC1CCC1=O + C = CC + O=CNC1CCC1=O            exchange of groups with methane                     38                          36
CC(=O)NC1CCC1=O + NO = CC(=O)NC1CCC1=NO + O        oxime formation                                     -35                         -31
CC(=O)NC1CCC1=O + CO = COC1(O)CCC1NC(C)=O          addition of methanol to the carbonyl group          -56                         1
CC(=O)NC1CCC1=O + ClCl = CC(=O)NC1CC(Cl)C1=O + Cl  chlorination of a saturated carbon                  -115                        -112
CC(C)C1CCC1=O + ClCl = CC(C)(Cl)C1CCC1=O + Cl      chlorination of a saturated carbon                  -138                        -134
CC(C)C1CCC1=O + CO = COC1(O)CCC1C(C)C              addition of methanol to the carbonyl group          -39                         17
CC(C)C1CCC1=O + C#N = CC(C)C1CCC1(O)C#N            addition of hydrogen cyanide to the carbonyl group  -49                         -1
CC(C)C1CCC1=O + O = CC(C)C1CCC1(O)O                hydration of the carbonyl group                     -20                         30
CC1CCC1=O + [H][H] = CC1CCC1O                      hydrogenation of the C=O bond                       -57                         -18
CC1CCC1=O + O = CC1CCC1(O)O                        hydration of the carbonyl group                     -21                         29
CC1CCC1=O + ClCl = O=C1CCC1CCl + Cl                chlorination of a saturated carbon                  -116                        -115
CC1CCC1=O + NO = CC1CCC1=NO + O                    oxime formation                                     -33                         -28
CCC1CCC1=O + CO = CCC1CCC1(O)OC                    addition of methanol to the carbonyl group          -39                         18
CCC1CCC1=O + O = CCC1CCC1(O)O                      hydration of the carbonyl group                     -20                         31
CCC1CCC1=O + CN = CCC1CCC1=NC + O                  imine formation with methylamine                    -3                          2
CCC1CCC1=O + [H][H] = CCC1CCC1O                    hydrogenation of the C=O bond                       -57                         -18